Electron affinities of radicals, calculated (isolated molecules, 298.15 K, from a machine-learned potential, ±1.8 kJ/mol)

| radical | anion | electron affinity (kJ/mol) |
| --- | --- | --- |
| [C]#CCCC#C | [C-]#CCCC#C | 294 |